Bond strengths, calculated (isolated molecules, 298.15 K, some bonds left out, machine-learned potential, ±0.5 kcal/mol)

**CS(=O)(=O)c1ccc(S(C)(=O)=O)s1**

bond	radicals formed	bond dissociation enthalpy (kcal/mol)
C-H	CS(=O)(=O)c1[c]cc(S(C)(=O)=O)s1 + hydrogen atom ([H])	117.6
C-H	[CH2]S(=O)(=O)c1ccc(S(C)(=O)=O)s1 + hydrogen atom ([H])	104.2
C-S	C[S](=O)=O + CS(=O)(=O)c1cc[c]s1	84.4
C-S	methyl radical ([CH3]) + CS(=O)(=O)c1ccc([S](=O)=O)s1	73.4

**ClC1CCCC1c1ccccc1**

bond	radicals formed	bond dissociation enthalpy (kcal/mol)
C-H	ClC1CCCC1c1cc[c]cc1 + hydrogen atom ([H])	113.0
C-H	ClC1CCCC1c1c[c]ccc1 + hydrogen atom ([H])	112.5
C-H	ClC1CCCC1c1[c]cccc1 + hydrogen atom ([H])	112.0
C-C	ClC1[CH]CCC1 + phenyl radical ([c]1ccccc1)	97.9
C-H	ClC1C[CH]CC1c1ccccc1 + hydrogen atom ([H])	96.6
C-H	ClC1CC[CH]C1c1ccccc1 + hydrogen atom ([H])	96.5
C-H	ClC1[CH]CCC1c1ccccc1 + hydrogen atom ([H])	96.1
C-H	Cl[C]1CCCC1c1ccccc1 + hydrogen atom ([H])	95.9
C-Cl	chlorine atom ([Cl]) + [CH]1CCCC1c1ccccc1	82.8
C-H	ClC1CCC[C]1c1ccccc1 + hydrogen atom ([H])	82.7

**C=CCC(N)(N)O**

bond	radicals formed	bond dissociation enthalpy (kcal/mol)
C-H	[CH]=CCC(N)(N)O + hydrogen atom ([H])	111.1
C-H	C=[C]CC(N)(N)O + hydrogen atom ([H])	108.9
O-H	C=CCC(N)(N)[O] + hydrogen atom ([H])	107.7
N-H	C=CCC([NH])(N)O + hydrogen atom ([H])	103.4
C-C	vinyl radical ([CH]=C) + [CH2]C(N)(N)O	102.3
C-O	C=CC[C](N)N + hydroxyl radical ([OH])	98.8
C-H	C=C[CH]C(N)(N)O + hydrogen atom ([H])	90.7
C-N	C=CC[C](N)O + amino radical ([NH2])	90.0
C-C	allyl radical ([CH2]C=C) + N[C](N)O	73.2

**CP(C)C1CS1**

bond	radicals formed	bond dissociation enthalpy (kcal/mol)
C-H	CP(C)C1[CH]S1 + hydrogen atom ([H])	100.9
C-H	[CH2]P(C)C1CS1 + hydrogen atom ([H])	98.7
C-H	CP(C)[C]1CS1 + hydrogen atom ([H])	95.4
C-P	C[P]C + [CH]1CS1	76.0
C-P	methyl radical ([CH3]) + C[P]C1CS1	73.9

**CCc1cc(CC)[nH]n1**

bond	radicals formed	bond dissociation enthalpy (kcal/mol)
C-H	CCc1[c]c(CC)[nH]n1 + hydrogen atom ([H])	119.9
C-C	CCc1c[c][nH]n1 + ethyl radical ([CH2]C)	109.4
C-C	ethyl radical ([CH2]C) + CCc1c[c]n[nH]1	107.9
N-H	CCC1=CC(CC)=N[N]1 + hydrogen atom ([H])	102.2
C-H	[CH2]Cc1cc(CC)[nH]n1 + hydrogen atom ([H])	101.5
C-H	[CH2]Cc1cc(CC)n[nH]1 + hydrogen atom ([H])	101.4
C-H	C[CH]c1cc(CC)[nH]n1 + hydrogen atom ([H])	89.4
C-H	C[CH]c1cc(CC)n[nH]1 + hydrogen atom ([H])	87.3
C-C	methyl radical ([CH3]) + [CH2]c1cc(CC)[nH]n1	79.4
C-C	[CH2]c1cc(CC)n[nH]1 + methyl radical ([CH3])	77.2

**C=COC(C=CCOC)C(=O)OC**

bond	radicals formed	bond dissociation enthalpy (kcal/mol)
C-H	[CH]=COC(C=CCOC)C(=O)OC + hydrogen atom ([H])	113.2
C-H	C=COC([C]=CCOC)C(=O)OC + hydrogen atom ([H])	111.1
C-H	C=[C]OC(C=CCOC)C(=O)OC + hydrogen atom ([H])	110.7
C-H	C=COC(C=[C]COC)C(=O)OC + hydrogen atom ([H])	110.3
C-O	vinyl radical ([CH]=C) + COCC=CC([O])C(=O)OC	102.1
C-O	C=COC([C]=O)C=CCOC + methoxy radical (C[O])	98.6
C-C	[CH]=CC(OC=C)C(=O)OC + [CH2]OC	98.0
C-H	[CH2]OCC=CC(OC=C)C(=O)OC + hydrogen atom ([H])	96.3
C-C	C=CO[CH]C(=O)OC + [CH]=CCOC	91.4
C-O	C=COC(C=CC[O])C(=O)OC + methyl radical ([CH3])	83.9
C-H	C=COC(C=C[CH]OC)C(=O)OC + hydrogen atom ([H])	80.1
C-H	C=CO[C](C=CCOC)C(=O)OC + hydrogen atom ([H])	79.3
C-C	C=CO[CH]C=CCOC + CO[C]=O	73.8
C-O	[CH2]C=CC(OC=C)C(=O)OC + methoxy radical (C[O])	70.2
C-O	C=C[O] + COCC=C[CH]C(=O)OC	44.1

**CC(C)(C)c1ccc2cccc(C=O)c2c1**

bond	radicals formed	bond dissociation enthalpy (kcal/mol)
C-H	CC(C)(C)c1ccc2c[c]cc(C=O)c2c1 + hydrogen atom ([H])	113.3
C-H	CC(C)(C)c1ccc2cc[c]c(C=O)c2c1 + hydrogen atom ([H])	113.1
C-H	CC(C)(C)c1ccc2[c]ccc(C=O)c2c1 + hydrogen atom ([H])	112.9
C-H	CC(C)(C)c1c[c]c2cccc(C=O)c2c1 + hydrogen atom ([H])	112.8
C-H	CC(C)(C)c1[c]cc2cccc(C=O)c2c1 + hydrogen atom ([H])	111.4
C-H	CC(C)(C)c1[c]c2c(C=O)cccc2cc1 + hydrogen atom ([H])	111.2
C-H	[CH2]C(C)(C)c1ccc2cccc(C=O)c2c1 + hydrogen atom ([H])	102.2
C-C	tert-butyl radical (C[C](C)C) + O=Cc1cccc2cc[c]cc12	99.2
C-C	CC(C)(C)c1ccc2ccc[c]c2c1 + formyl radical ([CH]=O)	98.7
C-H	CC(C)(C)c1ccc2cccc([C]=O)c2c1 + hydrogen atom ([H])	90.1
C-C	methyl radical ([CH3]) + C[C](C)c1ccc2cccc(C=O)c2c1	74.9

**C=CC(=O)CNC(C)=O**

bond	radicals formed	bond dissociation enthalpy (kcal/mol)
N-H	C=CC(=O)C[N]C(C)=O + hydrogen atom ([H])	111.3
C-H	[CH]=CC(=O)CNC(C)=O + hydrogen atom ([H])	111.3
C-H	C=[C]C(=O)CNC(C)=O + hydrogen atom ([H])	108.8
C-H	[CH2]C(=O)NCC(=O)C=C + hydrogen atom ([H])	98.5
C-C	vinyl radical ([CH]=C) + CC(=O)NC[C]=O	98.1
C-N	C=CC(=O)C[NH] + acetyl radical (C[C]=O)	97.7
C-N	[CH2]C(=O)C=C + CC([NH])=O	91.7
C-C	C=CC(=O)CN[C]=O + methyl radical ([CH3])	89.2
C-H	C=CC(=O)[CH]NC(C)=O + hydrogen atom ([H])	80.2
C-C	C=C[C]=O + [CH2]NC(C)=O	78.7